# Conformers (calculated, isolated molecules, atoms numbered as in the SMILES, hydrogens last, machine-learned potential, ±0.1 kcal/mol)

## CC(C)(C/C=N\O)[C@H]1CC[C@@H]1[N+](=O)[O-]

conformer: shape | energy above the lowest (kcal/mol)
- 1: C1-C2-C4-C5 -171°; C2-C4-C5-N6 -102°; C5-N6-O7-H24 -178°; C1-C2-C8-C9 -48°; C10-C11-N12-O13 -48° | 0.00
- 2: C1-C2-C4-C5 61°; C2-C4-C5-N6 -99°; C5-N6-O7-H24 -177°; C1-C2-C8-C9 67°; C10-C11-N12-O13 133° | 0.07
- 3: C1-C2-C4-C5 51°; C2-C4-C5-N6 112°; C5-N6-O7-H24 177°; C1-C2-C8-C9 -173°; C10-C11-N12-O13 138° | 0.40
- 4: C1-C2-C4-C5 -179°; C2-C4-C5-N6 -99°; C5-N6-O7-H24 -177°; C1-C2-C8-C9 -166°; C10-C11-N12-O13 129° | 0.68

## C=C[C@H](N)SC#N

- 1: C1-C2-C3-N4 -6°; C2-C3-N4-H12 -61°; C2-C3-S5-C6 -178° | 0.00
- 2: C1-C2-C3-N4 -3°; C2-C3-N4-H12 178°; C2-C3-S5-C6 71° | 0.20
- 3: C1-C2-C3-N4 -125°; C2-C3-N4-H12 -55°; C2-C3-S5-C6 71° | 1.12
- 4: C1-C2-C3-N4 -9°; C2-C3-N4-H12 177°; C2-C3-S5-C6 -63° | 1.65
- 5: C1-C2-C3-N4 -138°; C2-C3-N4-H12 -177°; C2-C3-S5-C6 -65° | 1.70

13
C=C[C@H](N)SC#N conformer 1, 0.00 kcal/mol
C -1.307 1.188 1.397
C -1.294 0.416 0.313
C -0.123 -0.412 -0.111
N 1.037 -0.220 0.675
S 0.080 0.019 -1.954
C 1.370 -1.028 -2.237
N 2.275 -1.745 -2.373
H -2.185 1.762 1.649
H -0.457 1.242 2.061
H -2.167 0.354 -0.326
H -0.381 -1.470 -0.128
H 1.366 0.734 0.635
H 1.786 -0.840 0.398

13
C=C[C@H](N)SC#N conformer 2, 0.20 kcal/mol
C 1.461 -1.164 0.074
C 0.564 -0.587 0.869
C -0.819 -0.219 0.440
N -1.081 -0.487 -0.925
S -1.118 1.592 0.960
C -0.076 2.275 -0.172
N 0.630 2.701 -0.992
H 1.227 -1.433 -0.945
H 2.450 -1.393 0.442
H 0.814 -0.339 1.892
H -1.564 -0.712 1.066
H -2.033 -0.264 -1.178
H -0.455 0.029 -1.531

13
C=C[C@H](N)SC#N conformer 3, 1.12 kcal/mol
C 0.614 1.263 1.721
C 0.326 0.254 0.905
C -0.398 0.429 -0.386
N -1.548 -0.400 -0.464
S 0.846 0.177 -1.813
C 1.013 -1.485 -1.609
N 1.072 -2.633 -1.434
H 1.139 1.098 2.649
H 0.332 2.280 1.481
H 0.613 -0.763 1.152
H -0.669 1.472 -0.545
H -1.319 -1.373 -0.305
H -2.021 -0.319 -1.352

13
C=C[C@H](N)SC#N conformer 4, 1.65 kcal/mol
C -1.519 1.271 -0.247
C -0.851 0.122 -0.322
C 0.347 -0.200 0.509
N 0.838 0.907 1.251
S 1.724 -0.843 -0.623
C 0.969 -2.230 -1.213
N 0.427 -3.181 -1.605
H -2.380 1.443 -0.874
H -1.237 2.046 0.450
H -1.168 -0.656 -1.005
H 0.146 -1.035 1.178
H 1.621 0.665 1.841
H 1.082 1.689 0.660

## CO[C@H]1C[C@H](OC)[C@H](C=O)[C@@H](OC(F)(F)F)C1

- 1: C1-O2-C3-C4 164°; C4-C5-O6-C7 78°; C5-C8-C9-O10 71°; C8-C11-O12-C13 -140°; C11-O12-C13-F14 64°; O2 on C3 equatorial; O6 on C5 axial; C9 on C8 equatorial; O12 on C11 equatorial | 0.00
- 2: C1-O2-C3-C4 175°; C4-C5-O6-C7 80°; C5-C8-C9-O10 -127°; C8-C11-O12-C13 -134°; C11-O12-C13-F14 -58°; O2 on C3 axial; O6 on C5 equatorial; C9 on C8 axial; O12 on C11 axial | 0.99
- 3: C1-O2-C3-C4 166°; C4-C5-O6-C7 70°; C5-C8-C9-O10 -120°; C8-C11-O12-C13 -148°; C11-O12-C13-F14 58°; O2 on C3 equatorial; O6 on C5 axial; C9 on C8 equatorial; O12 on C11 equatorial | 1.47
- 4: C1-O2-C3-C4 74°; C4-C5-O6-C7 79°; C5-C8-C9-O10 -126°; C8-C11-O12-C13 -109°; C11-O12-C13-F14 -62°; O2 on C3 axial; O6 on C5 equatorial; C9 on C8 axial; O12 on C11 axial | 2.22

## CO[C@H]1C[C@H](OC)[C@@H](C=O)[C@@H](OC(F)(F)F)C1

- 1: C1-O2-C3-C4 74°; C4-C5-O6-C7 163°; C5-C8-C9-O10 -20°; C8-C11-O12-C13 -106°; C11-O12-C13-F14 -63°; O2 on C3 equatorial; O6 on C5 axial; C9 on C8 axial; O12 on C11 equatorial | 0.00
- 2: C1-O2-C3-C4 173°; C4-C5-O6-C7 77°; C5-C8-C9-O10 -163°; C8-C11-O12-C13 -140°; C11-O12-C13-F14 -178°; O2 on C3 axial; O6 on C5 equatorial; C9 on C8 equatorial; O12 on C11 axial | 0.55
- 3: C1-O2-C3-C4 72°; C4-C5-O6-C7 77°; C5-C8-C9-O10 -160°; C8-C11-O12-C13 -143°; C11-O12-C13-F14 -58°; O2 on C3 axial; O6 on C5 equatorial; C9 on C8 equatorial; O12 on C11 axial | 1.64
- 4: C1-O2-C3-C4 -57°; C4-C5-O6-C7 160°; C5-C8-C9-O10 -9°; C8-C11-O12-C13 -106°; C11-O12-C13-F14 177°; O2 on C3 equatorial; O6 on C5 axial; C9 on C8 axial; O12 on C11 equatorial | 2.06

## CO[C@H]1C[C@@H](OC(F)(F)F)[C@H](C=O)[C@@H](OC)C1

- 1: C1-O2-C3-C4 73°; C4-C5-O6-C7 -97°; C5-O6-C7-F8 57°; C5-C11-C12-O13 -50°; C11-C14-O15-C16 -161°; O2 on C3 equatorial; O6 on C5 equatorial; C12 on C11 equatorial; O15 on C14 equatorial | 0.00
- 2: C1-O2-C3-C4 73°; C4-C5-O6-C7 -69°; C5-O6-C7-F8 -162°; C5-C11-C12-O13 -52°; C11-C14-O15-C16 -161°; O2 on C3 equatorial; O6 on C5 equatorial; C12 on C11 equatorial; O15 on C14 equatorial | 0.52
- 3: C1-O2-C3-C4 165°; C4-C5-O6-C7 -106°; C5-O6-C7-F8 177°; C5-C11-C12-O13 113°; C11-C14-O15-C16 -165°; O2 on C3 equatorial; O6 on C5 equatorial; C12 on C11 equatorial; O15 on C14 equatorial | 1.64
- 4: C1-O2-C3-C4 -62°; C4-C5-O6-C7 -99°; C5-O6-C7-F8 176°; C5-C11-C12-O13 -53°; C11-C14-O15-C16 -162°; O2 on C3 equatorial; O6 on C5 equatorial; C12 on C11 equatorial; O15 on C14 equatorial | 2.07
- 5: C1-O2-C3-C4 74°; C4-C5-O6-C7 -68°; C5-O6-C7-F8 -43°; C5-C11-C12-O13 130°; C11-C14-O15-C16 61°; O2 on C3 equatorial; O6 on C5 equatorial; C12 on C11 equatorial; O15 on C14 equatorial | 3.06

## CO[C@H]1C[C@@H](OC(F)(F)F)[C@@H](C=O)[C@@H](OC)C1

- 1: C1-O2-C3-C4 166°; C4-C5-O6-C7 -133°; C5-O6-C7-F8 63°; C5-C11-C12-O13 -129°; C11-C14-O15-C16 -65°; O2 on C3 equatorial; O6 on C5 equatorial; C12 on C11 axial; O15 on C14 equatorial | 0.00
- 2: C1-O2-C3-C4 68°; C4-C5-O6-C7 -65°; C5-O6-C7-F8 -43°; C5-C11-C12-O13 36°; C11-C14-O15-C16 -168°; O2 on C3 equatorial; O6 on C5 equatorial; C12 on C11 axial; O15 on C14 equatorial | 0.79
- 3: C1-O2-C3-C4 165°; C4-C5-O6-C7 -66°; C5-O6-C7-F8 -163°; C5-C11-C12-O13 -131°; C11-C14-O15-C16 -65°; O2 on C3 equatorial; O6 on C5 equatorial; C12 on C11 axial; O15 on C14 equatorial | 0.96
- 4: C1-O2-C3-C4 -65°; C4-C5-O6-C7 -108°; C5-O6-C7-F8 58°; C5-C11-C12-O13 42°; C11-C14-O15-C16 -169°; O2 on C3 equatorial; O6 on C5 equatorial; C12 on C11 axial; O15 on C14 equatorial | 1.26
- 5: C1-O2-C3-C4 -57°; C4-C5-O6-C7 -172°; C5-O6-C7-F8 44°; C5-C11-C12-O13 43°; C11-C14-O15-C16 -167°; O2 on C3 equatorial; O6 on C5 equatorial; C12 on C11 axial; O15 on C14 equatorial | 1.72